# Electron affinities of radicals, calculated (isolated molecules, 298.15 K, machine-learned potential, ±2 kJ/mol)

radical: anion, electron affinity (kJ/mol)
- [NH]CC1CC(C=O)CCC1S: [NH-]CC1CC(C=O)CCC1S, 110
- NCC1C[C](C=O)CCC1S: NCC1C[C-](C=O)CCC1S, 183
- NCC1CC(C=O)CCC1[S]: NCC1CC(C=O)CCC1[S-], 240